Reaction enthalpies from bond strengths, computed (gas phase, 298.15 K, bond dissociation enthalpies in kJ/mol, machine-learned potential, ±2 kJ/mol)

O=C(O)CCCCBr + S -> O=C(O)CS + CCCBr
Broken: C-C in O=C(O)CCCCBr 362.6, S-H in S 380.5
Formed: C-S in O=C(O)CS 287.3, C-H in CCCBr 425.9
ΔH = 743.1 - 713.2 = 29.9 kJ/mol

C=CCCCCCl + F -> C=CCCCF + CCl
Broken: C-C in C=CCCCCCl 371.7, F-H in F 570.3
Formed: C-F in C=CCCCF 474.7, C-H in CCl 414.8
ΔH = 942.0 - 889.5 = 52.5 kJ/mol

CC#CC(Cl)CC + CCl -> CC + CC#CC(Cl)CCl
Broken: C-C in CC#CC(Cl)CC 378.6, C-Cl in CCl 349.7
Formed: C-C in CC 376.5, C-Cl in CC#CC(Cl)CCl 349.7
ΔH = 728.3 - 726.2 = 2.1 kJ/mol

CC(C)(C)CCCCl + F -> FCCCl + CC(C)(C)C
Broken: C-C in CC(C)(C)CCCCl 371.7, F-H in F 570.3
Formed: C-F in FCCCl 465.4, C-H in CC(C)(C)C 428.9
ΔH = 942.0 - 894.3 = 47.7 kJ/mol